# Computed torsional profiles (gas phase, the rest relaxed at each angle, atoms numbered as in the SMILES, hydrogens last, ±0.004 eV)

## Nc1ccc([C@@H]2CO2)cc1

C4-C5-C6-C7 angle (degrees)	torsional energy (eV)
0	0.073
30	0.016
60	0.010
90	0.054
120	0.090
150	0.088
180	0.067
210	0.012
240	0.007
270	0.055
300	0.092
330	0.091

## CS/C=C(/C)c1cccs1

C3-C4-C6-C7 angle (degrees)	torsional energy (eV)
0	0.012
30	0.010
60	0.064
90	0.118
120	0.097
150	0.044
180	0.000
210	0.044
240	0.097
270	0.118
300	0.064
330	0.010

## O=C(O)C1C=CC=C1

O1-C2-C4-C5 angle (degrees)	torsional energy (eV)
0	0.000
30	0.010
60	0.021
90	0.018
120	0.000
150	0.010
180	0.021
210	0.010
240	0.000
270	0.018
300	0.021
330	0.010

## CS/C=C/[N+](=O)[O-]

C3-C4-N5-O6 angle (degrees)	torsional energy (eV)
0	0.000
30	0.059
60	0.213
90	0.328
120	0.211
150	0.057
180	0.000
210	0.057
240	0.211
270	0.328
300	0.213
330	0.059

## C[S@@](=O)Cc1ccncc1

C1-S2-C4-C5 angle (degrees)	torsional energy (eV)
0	0.170
30	0.115
60	0.022
90	0.068
120	0.171
150	0.113
180	0.034
210	0.111
240	0.220
270	0.115
300	0.000
330	0.058

## CS[C@H]1CC[C@@H](F)CC1

C1-S2-C3-C4 angle (degrees)	torsional energy (eV)
0	0.143
30	0.072
60	0.001
90	0.028
120	0.075
150	0.022
180	0.003
210	0.079
240	0.141
270	0.049
300	0.008
330	0.071